## Computed heats of reaction (gas phase, 298.15 K, from a machine-learned potential, ±3 kJ/mol)

reaction: type | heat of reaction (kJ/mol)
CCN1CCC(S)CC1 + chlorine (ClCl) -> CC(Cl)N1CCC(S)CC1 + hydrogen chloride (Cl): chlorination of a saturated carbon | -151.5
CCN1CCC(S)CC1 + chlorine (ClCl) -> CCN1CCC(S)CC1Cl + hydrogen chloride (Cl): chlorination of a saturated carbon | -126.5
CCN1CCC(S)CC1 + methane (C) -> ethane (CC) + CN1CCC(S)CC1: exchange of groups with methane | 14.0
CCN1CCC(SC)CC1 + hydrogen peroxide (OO) -> CCN1CCC(S(C)=O)CC1 + water (O): oxidation of the sulfur atom with hydrogen peroxide | -217.4
CCN1CCC(SC)CC1 + chlorine (ClCl) -> CCN1CCC(Cl)(SC)CC1 + hydrogen chloride (Cl): chlorination of a saturated carbon | -132.6
CCN1CCC(SC)CC1 + methane (C) -> ethane (CC) + CSC1CCN(C)CC1: exchange of groups with methane | 14.0
CCN1CCC(SC)CC1 + chlorine (ClCl) -> CSC1CCN(C(C)Cl)CC1 + hydrogen chloride (Cl): chlorination of a saturated carbon | -138.8